## Geometry of CC(=O)O/C=C/[C@@H](O)CCO, C7H12O4 (calculated, isolated molecules, Å, at the energy minimum)

Rotational constants (GHz): 2.902, 0.374, 0.362

23
CC(=O)O/C=C/[C@@H](O)CCO
C 2.5561 0.1405 -1.8931
C -0.8218 -0.1943 0.8155
C -2.2395 0.7650 2.4075
C -3.0354 2.0014 2.6806
H -0.1246 0.7827 -0.8979
O -1.5872 0.8802 1.2132
O 0.2995 -1.7059 -2.0591
H -3.8111 2.1054 1.9245
H -2.3923 2.8759 2.6167
H 0.6183 -2.0920 -0.0492
O -2.1669 -0.2031 3.1109
H 1.5676 -0.7685 -3.2730
C 2.2178 -0.9430 -0.8800
O 2.3979 -0.2840 -3.2330
H -3.4825 1.9292 3.6649
H 3.6026 0.4193 -1.7819
H 2.7509 -1.8546 -1.1543
H 2.5683 -0.6350 0.1070
H 1.9627 1.0408 -1.6992
H -0.8601 -1.0520 1.4707
C -0.1011 -0.1182 -0.2979
H -0.6529 -1.8207 -2.0314
C 0.7335 -1.2691 -0.7616